Conformers (calculated, isolated molecules, atoms numbered as in the SMILES, hydrogens last, ±0.1 kcal/mol)

CP(C)N(Br)C(=O)O:

conformer: shape | energy above the lowest (kcal/mol)
- 1: C1-P2-N4-Br5 51°; P2-N4-C6-O7 180°; N4-C6-O8-H15 -180° | 0.00
- 2: C1-P2-N4-Br5 51°; P2-N4-C6-O7 0°; N4-C6-O8-H15 180° | 0.70
- 3: C1-P2-N4-Br5 52°; P2-N4-C6-O7 179°; N4-C6-O8-H15 0° | 0.79
- 4: C1-P2-N4-Br5 129°; P2-N4-C6-O7 0°; N4-C6-O8-H15 180° | 1.49
- 5: C1-P2-N4-Br5 -128°; P2-N4-C6-O7 180°; N4-C6-O8-H15 180° | 2.92

CP(C)N(C(=O)O)C(C)(C)C:

- 1: C1-P2-N4-C5 52°; P2-N4-C5-O6 179°; N4-C5-O7-H18 -180°; P2-N4-C8-C9 119° | 0.00
- 2: C1-P2-N4-C5 45°; P2-N4-C5-O6 10°; N4-C5-O7-H18 -179°; P2-N4-C8-C9 109° | 0.32
- 3: C1-P2-N4-C5 77°; P2-N4-C5-O6 116°; N4-C5-O7-H18 -13°; P2-N4-C8-C9 171° | 4.99
- 4: C1-P2-N4-C5 113°; P2-N4-C5-O6 -163°; N4-C5-O7-H18 -6°; P2-N4-C8-C9 -24° | 4.99

CP(C)N(C(=O)O)[Si](C)(C)C:

- 1: C1-P2-N4-C5 -52°; P2-N4-C5-O6 0°; N4-C5-O7-H18 180°; P2-N4-Si8-C9 118° | 0.00
- 2: C1-P2-N4-C5 118°; P2-N4-C5-O6 -172°; N4-C5-O7-H18 -2°; P2-N4-Si8-C9 -16° | 3.59
- 3: C1-P2-N4-C5 -123°; P2-N4-C5-O6 163°; N4-C5-O7-H18 179°; P2-N4-Si8-C9 141° | 4.40
- 4: C1-P2-N4-C5 138°; P2-N4-C5-O6 25°; N4-C5-O7-H18 -176°; P2-N4-Si8-C9 88° | 6.24

CP(C)N(C(=O)O)c1ccc(F)cc1:

- 1: C1-P2-N4-C5 49°; P2-N4-C5-O6 1°; N4-C5-O7-H21 179°; P2-N4-C8-C9 -108° | 0.00
- 2: C1-P2-N4-C5 130°; P2-N4-C5-O6 -179°; N4-C5-O7-H21 180°; P2-N4-C8-C9 91° | 0.46
- 3: C1-P2-N4-C5 -131°; P2-N4-C5-O6 -1°; N4-C5-O7-H21 180°; P2-N4-C8-C9 90° | 0.71
- 4: C1-P2-N4-C5 49°; P2-N4-C5-O6 4°; N4-C5-O7-H21 1°; P2-N4-C8-C9 71° | 3.24

CP(C)N(C(=O)O)c1ccccc1:

- 1: C1-P2-N4-C5 50°; P2-N4-C5-O6 2°; N4-C5-O7-H20 179°; P2-N4-C8-C9 -111° | 0.00
- 2: C1-P2-N4-C5 128°; P2-N4-C5-O6 -179°; N4-C5-O7-H20 180°; P2-N4-C8-C9 -90° | 0.49
- 3: C1-P2-N4-C5 129°; P2-N4-C5-O6 179°; N4-C5-O7-H20 0°; P2-N4-C8-C9 89° | 1.22
- 4: C1-P2-N4-C5 49°; P2-N4-C5-O6 3°; N4-C5-O7-H20 0°; P2-N4-C8-C9 -109° | 2.82

CP(C)N(CF)C(=O)O:

- 1: C1-P2-N4-C5 -118°; P2-N4-C5-F6 82°; P2-N4-C7-O8 -174°; N4-C7-O9-H18 179° | 0.00
- 2: C1-P2-N4-C5 18°; P2-N4-C5-F6 71°; P2-N4-C7-O8 -179°; N4-C7-O9-H18 178° | 1.07
- 3: C1-P2-N4-C5 -89°; P2-N4-C5-F6 75°; P2-N4-C7-O8 1°; N4-C7-O9-H18 180° | 1.37
- 4: C1-P2-N4-C5 59°; P2-N4-C5-F6 83°; P2-N4-C7-O8 -178°; N4-C7-O9-H18 -2° | 1.85
- 5: C1-P2-N4-C5 -39°; P2-N4-C5-F6 88°; P2-N4-C7-O8 6°; N4-C7-O9-H18 -179° | 1.95